Reaction enthalpies from bond strengths, computed (isolated molecules, 298.15 K, bond dissociation enthalpies in kJ/mol, from a machine-learned potential, ±2 kJ/mol)

COC(C)CCC#N + hydrogen sulfide, S -> COC(C)CCS + hydrogen cyanide, C#N; broken C-C in COC(C)CCC#N 512.6, S-H in hydrogen sulfide, S 380.5; formed C-S in COC(C)CCS 315.3, C-H in hydrogen cyanide, C#N 528.3; ΔH 893.1 - 843.6 = 49.5 kJ/mol

carboxycyclobutane, O=C(O)C1CCC1 + hydrogen peroxide, OO -> O=C(O)C1(O)CCC1 + water, O; broken C-H in carboxycyclobutane, O=C(O)C1CCC1 388.2, O-O in hydrogen peroxide, OO 209.5; formed C-O in O=C(O)C1(O)CCC1 377.9, H-O in water, O 496.4; ΔH 597.7 - 874.3 = -276.6 kJ/mol